## Conformers, computed (gas phase, atoms numbered as in the SMILES, hydrogens last, from a machine-learned potential, ±0.1 kcal/mol)

### [N-]=[N+]=NCc1ccc(N)cc1

conformer	shape	relative energy (kcal/mol)
1	N2-N3-C4-C5 -54°; N3-C4-C5-C6 -79°; C7-C8-N9-H16 157°	0.00
2	N2-N3-C4-C5 51°; N3-C4-C5-C6 74°; C7-C8-N9-H16 -26°	0.03
3	N2-N3-C4-C5 -179°; N3-C4-C5-C6 90°; C7-C8-N9-H16 -157°	1.57

### CO[C@@]12CC[C@@H]3CC[C@@](O)(C(=O)O[C@@H]4CCCCN4)C[C@@H](N)[C@]31C2

conformer	shape	relative energy (kcal/mol)
1	C1-O2-C3-C4 77°; C8-C9-O10-H37 75°; C8-C9-C11-O12 85°; C9-C11-O13-C14 175°; C11-O13-C14-C15 -83°; O13 on C14 axial	0.00
2	C1-O2-C3-C4 -37°; C8-C9-O10-H37 109°; C8-C9-C11-O12 -113°; C9-C11-O13-C14 -179°; C11-O13-C14-C15 -169°; O13 on C14 equatorial; hydrogen bond O10-H···O12 2.00 Å	1.10
3	C1-O2-C3-C4 76°; C8-C9-O10-H37 151°; C8-C9-C11-O12 36°; C9-C11-O13-C14 -176°; C11-O13-C14-C15 -83°; O13 on C14 equatorial; hydrogen bond N22-H···O2 2.18 Å	1.89
4	C1-O2-C3-C4 76°; C8-C9-O10-H37 115°; C8-C9-C11-O12 -119°; C9-C11-O13-C14 178°; C11-O13-C14-C15 -82°; hydrogen bond O10-H···O12 1.98 Å; hydrogen bond N22-H···O2 2.17 Å	2.81
5	C1-O2-C3-C4 77°; C8-C9-O10-H37 123°; C8-C9-C11-O12 -124°; C9-C11-O13-C14 170°; C11-O13-C14-C15 70°; hydrogen bond O10-H···O12 1.97 Å; hydrogen bond N22-H···O2 2.18 Å	4.17

### CO[C@@]12CC[C@H]3CC[C@@](O)(C(=O)O[C@H]4CCCCN4)C[C@H](N)[C@]31C2

conformer	shape	relative energy (kcal/mol)
1	C1-O2-C3-C4 73°; C8-C9-O10-H37 127°; C8-C9-C11-O12 -124°; C9-C11-O13-C14 178°; C11-O13-C14-C15 82°; O13 on C14 equatorial; hydrogen bond O10-H···O12 1.98 Å	0.00
2	C1-O2-C3-C4 74°; C8-C9-O10-H37 133°; C8-C9-C11-O12 52°; C9-C11-O13-C14 -179°; C11-O13-C14-C15 169°; O13 on C14 equatorial; hydrogen bond N19-H···O12 2.29 Å	1.35
3	C1-O2-C3-C4 -38°; C8-C9-O10-H37 124°; C8-C9-C11-O12 -121°; C9-C11-O13-C14 178°; C11-O13-C14-C15 84°; O13 on C14 equatorial; hydrogen bond O10-H···O12 2.00 Å; hydrogen bond N22-H···O10 2.26 Å	2.71
4	C1-O2-C3-C4 -50°; C8-C9-O10-H37 69°; C8-C9-C11-O12 90°; C9-C11-O13-C14 175°; C11-O13-C14-C15 170°; O13 on C14 equatorial; hydrogen bond N19-H···O12 2.28 Å	3.47
5	C1-O2-C3-C4 73°; C8-C9-O10-H37 169°; C8-C9-C11-O12 17°; C9-C11-O13-C14 -180°; C11-O13-C14-C15 146°; O13 on C14 equatorial; hydrogen bond N22-H···O2 2.28 Å	3.47

### CC(=O)[C@@H]1CO[C@@H](C(C)C)C1

conformer	shape	relative energy (kcal/mol)
1	C1-C2-C4-C5 -74°; O6-C7-C8-C9 178°	0.00
2	C1-C2-C4-C5 -159°; O6-C7-C8-C9 178°	0.38
3	C1-C2-C4-C5 -156°; O6-C7-C8-C9 -60°	0.41
4	C1-C2-C4-C5 -87°; O6-C7-C8-C9 59°	1.12
5	C1-C2-C4-C5 179°; O6-C7-C8-C9 61°	1.45

### Cc1cscc1CN

conformer	shape	relative energy (kcal/mol)
1	C5-C6-C7-N8 112°; C6-C7-N8-H16 -63°	0.00
2	C5-C6-C7-N8 105°; C6-C7-N8-H16 -52°	0.45
3	C5-C6-C7-N8 89°; C6-C7-N8-H16 50°	1.69

### N#C[C@@H]1COC[C@@H]1C(F)(F)[N+](=O)[O-]

conformer	shape	relative energy (kcal/mol)
1	C6-C7-C8-F9 49°; C7-C8-N11-O12 -165°	0.00
2	C6-C7-C8-F9 -51°; C7-C8-N11-O12 68°	0.11
3	C6-C7-C8-F9 68°; C7-C8-N11-O12 103°	0.67
4	C6-C7-C8-F9 60°; C7-C8-N11-O12 76°	0.69
5	C6-C7-C8-F9 179°; C7-C8-N11-O12 52°	1.66